## Computed bond dissociation enthalpy by substituent (isolated molecules, 298.15 K, machine-learned potential, ±2 kJ/mol)

substituent,molecule,product,bond dissociation enthalpy (kJ/mol)
ethyl,CCCC(O)Cc1ccccc1,CCCC([O])Cc1ccccc1 + [H],447
methoxymethyl,COCCC(O)Cc1ccccc1,COCCC([O])Cc1ccccc1 + [H],445
mercapto,OC(CS)Cc1ccccc1,[O]C(CS)Cc1ccccc1 + [H],450
methylsulfonyl,CS(=O)(=O)CC(O)Cc1ccccc1,CS(=O)(=O)CC([O])Cc1ccccc1 + [H],455
H,CC(O)Cc1ccccc1,CC([O])Cc1ccccc1 + [H],449
4-chlorophenyl,OC(Cc1ccccc1)Cc1ccc(Cl)cc1,[O]C(Cc1ccccc1)Cc1ccc(Cl)cc1 + [H],446
cyano,N#CCC(O)Cc1ccccc1,N#CCC([O])Cc1ccccc1 + [H],450
nitro,O=[N+]([O-])CC(O)Cc1ccccc1,[O]C(Cc1ccccc1)C[N+](=O)[O-] + [H],453
amino,NCC(O)Cc1ccccc1,NCC([O])Cc1ccccc1 + [H],449
acetyl,CC(=O)CC(O)Cc1ccccc1,CC(=O)CC([O])Cc1ccccc1 + [H],454
formyl,O=CCC(O)Cc1ccccc1,[O]C(CC=O)Cc1ccccc1 + [H],452
cyclopropyl,OC(Cc1ccccc1)CC1CC1,[O]C(Cc1ccccc1)CC1CC1 + [H],446